Computed conformers of C[C@]12Sc3[nH]nnc3C[C@@H]1CCN[C@@H]2O (isolated molecules, atoms numbered as in the SMILES, hydrogens last, machine-learned potential, ±0.004 eV)

conformer: shape | energy above the lowest (eV)
- 1: N13-C14-O15-H29 52°; C1 on C2 axial; S3 on C2 equatorial; C9 on C10 equatorial; O15 on C14 equatorial | 0.000
- 2: N13-C14-O15-H29 169°; C1 on C2 axial; S3 on C2 equatorial; C9 on C10 equatorial; O15 on C14 equatorial | 0.162
- 3: N13-C14-O15-H29 47° | 0.289
- 4: N13-C14-O15-H29 43° | 0.311